Dissociation curves, computed (gas phase, molecules kept rigid in the shapes that they have in contact, zero with the same shapes far apart, machine-learned potential, ±0.004 eV)

N=CCS and aniline, Nc1ccccc1, C···C

distance (Å),energy (eV)
2.78,-0.175
2.98,-0.316
3.18,-0.349
3.38,-0.331
3.58,-0.293
3.88,-0.230
4.18,-0.174
4.68,-0.109
5.18,-0.069
6.18,-0.030
7.18,-0.016
9.18,-0.005

fluorobenzene, Fc1ccccc1 and chlorobenzene, Clc1ccccc1, C···Cl

distance (Å),energy (eV)
3.39,-0.098
3.59,-0.171
3.79,-0.188
3.99,-0.178
4.19,-0.157
4.49,-0.123
4.79,-0.093
5.29,-0.057
5.79,-0.035
6.79,-0.016
7.79,-0.008
9.79,-0.003

OCCN1CC1 and fluoroform, FC(F)F, O···C

distance (Å),energy (eV)
2.78,-0.084
2.98,-0.173
3.18,-0.193
3.38,-0.183
3.58,-0.162
3.88,-0.128
4.18,-0.100
4.68,-0.067
5.18,-0.046
6.18,-0.025
7.18,-0.015
9.18,-0.007